Conformers, computed (isolated molecules, atoms numbered as in the SMILES, hydrogens last, ±0.1 kcal/mol):

CCOc1ccc(/C=C/C2(O)CCC2)nn1:

{"conformer": "1", "shape": "C1-C2-O3-C4 -178°; C2-O3-C4-C5 180°; C6-C7-C8-C9 1°; C8-C9-C10-O11 -8°; C9-C10-O11-H26 -53°", "delta_e_kcal_per_mol": 0.00}
{"conformer": "2", "shape": "C1-C2-O3-C4 -81°; C2-O3-C4-C5 -180°; C6-C7-C8-C9 7°; C8-C9-C10-O11 -125°; C9-C10-O11-H26 53°", "delta_e_kcal_per_mol": 0.14}
{"conformer": "3", "shape": "C1-C2-O3-C4 -81°; C2-O3-C4-C5 179°; C6-C7-C8-C9 177°; C8-C9-C10-O11 -8°; C9-C10-O11-H26 -58°", "delta_e_kcal_per_mol": 0.29}
{"conformer": "4", "shape": "C1-C2-O3-C4 179°; C2-O3-C4-C5 180°; C6-C7-C8-C9 3°; C8-C9-C10-O11 122°; C9-C10-O11-H26 -62°", "delta_e_kcal_per_mol": 0.48}
{"conformer": "5", "shape": "C1-C2-O3-C4 -80°; C2-O3-C4-C5 179°; C6-C7-C8-C9 1°; C8-C9-C10-O11 -122°; C9-C10-O11-H26 62°", "delta_e_kcal_per_mol": 0.86}

CCOc1ccc(/C=C/c2ccncc2)cc1:

{"conformer": "1", "shape": "C1-C2-O3-C4 180°; C2-O3-C4-C5 1°; C6-C7-C8-C9 175°; C8-C9-C10-C11 171°", "delta_e_kcal_per_mol": 0.00}
{"conformer": "2", "shape": "C1-C2-O3-C4 -180°; C2-O3-C4-C5 1°; C6-C7-C8-C9 0°; C8-C9-C10-C11 2°", "delta_e_kcal_per_mol": 0.20}
{"conformer": "3", "shape": "C1-C2-O3-C4 -78°; C2-O3-C4-C5 -5°; C6-C7-C8-C9 8°; C8-C9-C10-C11 -173°", "delta_e_kcal_per_mol": 1.36}

CCOc1ccc(/C=N/O)nc1:

{"conformer": "1", "shape": "C1-C2-O3-C4 -180°; C2-O3-C4-C5 180°; C6-C7-C8-N9 0°; C8-N9-O10-H21 180°", "delta_e_kcal_per_mol": 0.00}
{"conformer": "2", "shape": "C1-C2-O3-C4 -180°; C2-O3-C4-C5 -1°; C6-C7-C8-N9 0°; C8-N9-O10-H21 180°", "delta_e_kcal_per_mol": 0.19}
{"conformer": "3", "shape": "C1-C2-O3-C4 -79°; C2-O3-C4-C5 180°; C6-C7-C8-N9 1°; C8-N9-O10-H21 -180°", "delta_e_kcal_per_mol": 1.15}
{"conformer": "4", "shape": "C1-C2-O3-C4 -78°; C2-O3-C4-C5 -4°; C6-C7-C8-N9 0°; C8-N9-O10-H21 -180°", "delta_e_kcal_per_mol": 1.31}